**Calculated conformers of CC(=O)C/C=N/CC=O (gas phase, atoms numbered as in the SMILES, hydrogens last, ±0.1 kcal/mol)**

conformer  shape                                                                     ΔE (kcal/mol)
1          C1-C2-C4-C5 -173°; C2-C4-C5-N6 123°; C5-N6-C7-C8 -129°; N6-C7-C8-O9 151°  0.00
2          C1-C2-C4-C5 75°; C2-C4-C5-N6 -106°; C5-N6-C7-C8 -98°; N6-C7-C8-O9 15°     0.13
3          C1-C2-C4-C5 -114°; C2-C4-C5-N6 121°; C5-N6-C7-C8 -127°; N6-C7-C8-O9 152°  0.56
4          C1-C2-C4-C5 174°; C2-C4-C5-N6 -128°; C5-N6-C7-C8 79°; N6-C7-C8-O9 -18°    0.78